## Reaction energies (computed, isolated molecules, 298.15 K, from a machine-learned potential, ±4 kJ/mol)

reaction,ΔH (kJ/mol),ΔG (kJ/mol)
CCCC(=S)OCCc1ccccc1 + chlorine (ClCl) → CCCC(=S)OCCc1ccccc1Cl + hydrogen chloride (Cl),-125,-121
CCCC(=S)OCCc1ccccc1 + methane (C) → butane (CCCC) + S=COCCc1ccccc1,42,32
CCCC(=S)OCCc1ccccc1 + chlorine (ClCl) → S=C(CCCCl)OCCc1ccccc1 + hydrogen chloride (Cl),-122,-118
CCCC(=S)OCCc1ccccc1 + nitric acid (O[N+](=O)[O-]) → CCCC(=S)OCCc1ccc([N+](=O)[O-])cc1 + water (O),-128,-121